**Vibrations of CC(=O)O[C@H]1O[C@H]1c1ccc(F)cc1, C10H9FO3, computed (isolated molecules, harmonic)**

Frequencies (harmonic, cm-1): 30, 40, 57, 89, 99, 145, 202, 213, 331, 352, 397, 416, 422, 440, 514, 554, 586, 608, 641, 678, 728, 781, 832, 835, 852, 876, 905, 959, 964, 984, 1008, 1034, 1071, 1082, 1112, 1145, 1155, 1176, 1228, 1261, 1265, 1280, 1321, 1332, 1383, 1412, 1435, 1477, 1481, 1486, 1557, 1644, 1662, 1811, 3064, 3140, 3149, 3175, 3184, 3186, 3207, 3218, 3220
Zero-point energy: 108.5 kcal/mol
Entropy at 298.15 K (vibrations below 60 cm^-1 counted as 60): 468.7 J/(mol K)
Rotational constants (GHz): 1.113, 0.480, 0.416